Calculated heats of reaction (gas phase, 298.15 K, from a machine-learned potential, ±0.7 kcal/mol):

reaction	type	ΔH (kcal/mol)
N#Cc1cnc(O)cn1 + nitric acid (O[N+](=O)[O-]) = N#Cc1ncc(O)nc1[N+](=O)[O-] + water (O)	nitration of the aromatic ring with nitric acid	-19.9
N#Cc1cnc(O)cn1 + water (O) = NC(=O)c1cnc(O)cn1	addition of water to the C≡N bond	-24.6
N#Cc1cnc(O)cn1 + chlorine (ClCl) = N#Cc1cnc(O)c(Cl)n1 + hydrogen chloride (Cl)	chlorination of the aromatic ring	-27.6
C=C(CO)c1cn[nH]c1 + nitric acid (O[N+](=O)[O-]) = C=C(CO)c1cn[nH]c1[N+](=O)[O-] + water (O)	nitration of the aromatic ring with nitric acid	-24.0
C=C(CO)c1cn[nH]c1 + hydrogen chloride (Cl) = CC(Cl)(CO)c1cn[nH]c1	addition of hydrogen chloride to the C=C bond	-15.4
C=C(CO)c1cn[nH]c1 + methane (C) = allyl alcohol (C=CCO) + Cc1cn[nH]c1	exchange of groups with methane	8.8
C=C(CO)c1cn[nH]c1 + chlorine (ClCl) = C=C(CO)c1cn[nH]c1Cl + hydrogen chloride (Cl)	chlorination of the aromatic ring	-25.2
COc1cc(Br)oc1O + hydrogen chloride (Cl) = COc1cc(Cl)oc1O + hydrogen bromide (Br)	exchange of bromine for chlorine	0.8
COc1cc(Br)oc1O + chlorine (ClCl) = COc1c(O)oc(Br)c1Cl + hydrogen chloride (Cl)	chlorination of the aromatic ring	-26.3
COc1cc(Br)oc1O + nitric acid (O[N+](=O)[O-]) = COc1c(O)oc(Br)c1[N+](=O)[O-] + water (O)	nitration of the aromatic ring with nitric acid	-23.9
COc1cc(Br)oc1O + chlorine (ClCl) = Oc1oc(Br)cc1OCCl + hydrogen chloride (Cl)	chlorination of a saturated carbon	-33.1
CSC(O)C(=O)OCC(C)(C)C + hydrogen peroxide (OO) = CS(=O)C(O)C(=O)OCC(C)(C)C + water (O)	oxidation of the sulfur atom with hydrogen peroxide	-51.2
CSC(O)C(=O)OCC(C)(C)C + chlorine (ClCl) = CSC(O)(Cl)C(=O)OCC(C)(C)C + hydrogen chloride (Cl)	chlorination of a saturated carbon	-28.8
CSC(O)C(=O)OCC(C)(C)C + methane (C) = ethane (CC) + CSC(O)C(=O)OCC(C)C	exchange of groups with methane	4.6
CSC(O)C(=O)OCC(C)(C)C + water (O) = CC(C)(C)CO + CSC(O)C(=O)O	hydrolysis of the C(=O)-O bond	5.8
CC(C)(C)c1cc2cccc(C(C)(C)C)c2[nH]1 + chlorine (ClCl) = CC(C)(C)c1cc2ccc(Cl)c(C(C)(C)C)c2[nH]1 + hydrogen chloride (Cl)	chlorination of the aromatic ring	-23.2
CC(C)(C)c1cc2cccc(C(C)(C)C)c2[nH]1 + nitric acid (O[N+](=O)[O-]) = CC(C)(C)c1[nH]c2c(C(C)(C)C)cccc2c1[N+](=O)[O-] + water (O)	nitration of the aromatic ring with nitric acid	-29.2
CC(C)(C)c1cc2cccc(C(C)(C)C)c2[nH]1 + chlorine (ClCl) = CC(C)(C)c1cc2cccc(C(C)(C)CCl)c2[nH]1 + hydrogen chloride (Cl)	chlorination of a saturated carbon	-28.6
CC(C)(C)c1cc2cccc(C(C)(C)C)c2[nH]1 + chlorine (ClCl) = CC(C)(C)c1cc2c(Cl)ccc(C(C)(C)C)c2[nH]1 + hydrogen chloride (Cl)	chlorination of the aromatic ring	-30.8
COC(=O)c1cccc(C(F)(F)F)c1C + chlorine (ClCl) = COC(=O)c1cccc(C(F)(F)F)c1CCl + hydrogen chloride (Cl)	chlorination of a saturated carbon	-26.1
COC(=O)c1cccc(C(F)(F)F)c1C + chlorine (ClCl) = Cc1c(C(=O)OCCl)cccc1C(F)(F)F + hydrogen chloride (Cl)	chlorination of a saturated carbon	-27.7
COC(=O)c1cccc(C(F)(F)F)c1C + water (O) = methanol (CO) + Cc1c(C(=O)O)cccc1C(F)(F)F	hydrolysis of the C(=O)-O bond	4.8
COC(=O)c1cccc(C(F)(F)F)c1C + nitric acid (O[N+](=O)[O-]) = COC(=O)c1c([N+](=O)[O-])ccc(C(F)(F)F)c1C + water (O)	nitration of the aromatic ring with nitric acid	-25.1
C#Cc1nc(C(=O)O)cs1 + methane (C) = acetylene (C#C) + Cc1nc(C(=O)O)cs1	exchange of groups with methane	3.0
C#Cc1nc(C(=O)O)cs1 + methane (C) = C#Cc1nc(C)cs1 + formic acid (O=CO)	exchange of groups with methane	6.9
C#Cc1nc(C(=O)O)cs1 + methanol (CO) = C#Cc1nc(C(=O)OC)cs1 + water (O)	esterification with methanol	-3.7
C#Cc1nc(C(=O)O)cs1 = C#Cc1nccs1 + carbon dioxide (O=C=O)	loss of carbon dioxide	-5.0